Vibrations (computed, gas phase, harmonic):

C[C@H]1C[C@@H]([N+](=O)[O-])C[C@@H]1C(F)(F)F, C7H10F3NO2:

Harmonic vibrations (cm^-1): 23, 41, 57, 85, 148, 199, 243, 262, 294, 309, 330, 389, 422, 436, 507, 562, 582, 666, 672, 724, 752, 814, 871, 912, 921, 948, 965, 1000, 1028, 1087, 1113, 1138, 1154, 1174, 1204, 1226, 1255, 1287, 1298, 1309, 1322, 1352, 1356, 1362, 1393, 1409, 1424, 1439, 1486, 1492, 1506, 1513, 1613, 3038, 3042, 3065, 3069, 3082, 3111, 3126, 3139, 3140, 3156
Zero-point energy: 111.6 kcal/mol
Entropy at 298.15 K (vibrations below 60 cm^-1 counted as 60): 459.7 J/(mol K)
Rotational constants (GHz): 1.395, 0.499, 0.436

CN(C)C/C=N/CC=O, C6H12N2O:

Harmonic vibrations (cm^-1): 31, 51, 72, 121, 145, 207, 256, 270, 332, 341, 382, 418, 452, 526, 604, 753, 853, 912, 1009, 1058, 1063, 1070, 1082, 1100, 1124, 1145, 1199, 1213, 1233, 1297, 1310, 1323, 1364, 1402, 1416, 1445, 1464, 1471, 1488, 1492, 1505, 1506, 1518, 1729, 1785, 2947, 2951, 2956, 2967, 3008, 3025, 3056, 3062, 3080, 3084, 3127, 3131
Zero-point energy: 112.8 kcal/mol
Entropy at 298.15 K (vibrations below 60 cm^-1 counted as 60): 427.4 J/(mol K)
Rotational constants (GHz): 4.379, 0.596, 0.548

O=CCc1cccc(C(=O)O)c1, C9H8O3:

Harmonic vibrations (cm^-1): 18, 49, 59, 135, 165, 175, 287, 318, 387, 426, 451, 508, 525, 577, 617, 640, 707, 736, 767, 822, 832, 920, 935, 955, 1007, 1011, 1020, 1072, 1118, 1122, 1186, 1193, 1199, 1246, 1303, 1326, 1347, 1390, 1416, 1472, 1484, 1522, 1635, 1659, 1780, 1799, 2931, 3054, 3124, 3178, 3194, 3202, 3226, 3780
Zero-point energy: 95.8 kcal/mol
Entropy at 298.15 K (vibrations below 60 cm^-1 counted as 60): 433.8 J/(mol K)
Rotational constants (GHz): 2.056, 0.492, 0.418

CCN(CC(F)F)C1CC1, C7H13F2N:

Harmonic vibrations (cm^-1): 35, 73, 82, 125, 146, 197, 226, 291, 305, 361, 426, 438, 517, 547, 580, 768, 810, 814, 841, 905, 914, 974, 1000, 1056, 1074, 1084, 1091, 1107, 1119, 1141, 1158, 1181, 1206, 1218, 1229, 1256, 1313, 1327, 1358, 1399, 1407, 1417, 1428, 1461, 1463, 1488, 1501, 1506, 1513, 1521, 2938, 2952, 3048, 3052, 3089, 3112, 3124, 3132, 3136, 3147, 3154, 3239, 3251
Zero-point energy: 124.0 kcal/mol
Entropy at 298.15 K (vibrations below 60 cm^-1 counted as 60): 429.9 J/(mol K)
Rotational constants (GHz): 1.508, 0.987, 0.703